Distorted molecules, calculated positions (Å), relaxed positions (Å), forces (meV/Å, ±9) and work on the way back, half of force times distance (meV). Atoms in the order of the SMILES, hydrogens last

COC(=O)[C@H]1CC[C@@H]1C=O:

Positions:
C1 -0.509 -1.616 2.944
O2 -0.908 -0.756 1.885
C3 0.113 -0.813 0.878
O4 0.928 -1.541 0.907
C5 -0.332 0.221 -0.174
C6 0.129 1.679 0.018
C7 0.611 1.686 -1.454
C8 0.512 0.132 -1.438
C9 -0.086 -0.479 -2.696
O10 -1.200 -0.938 -2.761
H11 -1.352 -1.450 3.662
H12 -0.597 -2.645 2.608
H13 0.348 -1.366 3.410
H14 -1.354 0.139 -0.330
H15 0.988 1.701 0.691
H16 -0.534 2.356 0.439
H17 -0.251 2.115 -2.104
H18 1.521 2.151 -1.687
H19 1.516 -0.215 -1.291
H20 0.429 -0.449 -3.590

Relaxed positions:
C1 -0.581 -1.655 2.964
O2 -0.871 -0.760 1.883
C3 0.017 -0.793 0.879
O4 0.987 -1.511 0.872
C5 -0.326 0.204 -0.182
C6 0.159 1.660 0.057
C7 0.557 1.732 -1.433
C8 0.513 0.176 -1.462
C9 -0.084 -0.446 -2.681
O10 -1.174 -0.967 -2.713
H11 -1.364 -1.494 3.693
H12 -0.588 -2.683 2.611
H13 0.394 -1.431 3.388
H14 -1.391 0.167 -0.402
H15 1.036 1.678 0.702
H16 -0.577 2.371 0.421
H17 -0.240 2.160 -2.040
H18 1.500 2.211 -1.682
H19 1.502 -0.246 -1.275
H20 0.529 -0.377 -3.599

Forces:
C1 -5516 -681 -82
O2 2178 114 -910
C3 -11294 8172 91
O4 9096 -7190 -58
C5 2738 -946 637
C6 2148 -1469 79
C7 -3672 536 -644
C8 -317 636 -1399
C9 -1183 246 2262
O10 -585 -215 486
H11 825 -377 -255
H12 549 -115 156
H13 3109 722 1088
H14 -1816 -284 -391
H15 164 -100 -86
H16 -1518 1354 128
H17 1568 -563 851
H18 1179 555 -342
H19 410 -682 346
H20 1937 285 -1954

Work:
C1 211
O2 41
C3 624
O4 161
C5 14
C6 48
C7 105
C8 31
C9 20
O10 7
H11 -1
H12 5
H13 36
H14 44
H15 5
H16 42
H17 23
H18 3
H19 10
H20 116

Sum of the work: 1544 meV. Energy above the relaxed shape: 1486 meV

C=C[C@H](Br)N/C=C\Cc1ccccc1:

Positions:
C1 0.477 -3.787 -1.596
C2 0.094 -2.609 -1.055
C3 0.732 -2.204 0.262
Br4 -0.687 -2.438 1.740
N5 1.128 -0.861 0.198
C6 1.820 -0.245 1.256
C7 2.004 0.970 1.574
C8 1.212 2.234 0.858
C9 -0.092 1.861 0.211
C10 -1.076 1.380 1.062
C11 -2.374 1.042 0.585
C12 -2.611 1.342 -0.837
C13 -1.649 1.863 -1.636
C14 -0.388 2.177 -1.098
H15 1.268 -4.411 -1.166
H16 -0.049 -4.150 -2.519
H17 -0.652 -1.959 -1.471
H18 1.483 -2.817 0.611
H19 0.470 -0.244 -0.241
H20 2.325 -1.052 1.837
H21 2.535 1.228 2.415
H22 1.242 2.966 1.538
H23 1.940 2.541 0.061
H24 -0.902 1.110 2.193
H25 -3.126 0.692 1.082
H26 -3.592 1.034 -1.229
H27 -1.808 1.972 -2.668
H28 0.413 2.534 -1.623

Relaxed positions:
C1 0.443 -3.795 -1.603
C2 0.101 -2.652 -1.016
C3 0.725 -2.175 0.241
Br4 -0.696 -2.471 1.717
N5 1.140 -0.846 0.172
C6 1.826 -0.287 1.248
C7 1.908 1.012 1.559
C8 1.258 2.170 0.845
C9 -0.104 1.886 0.257
C10 -1.121 1.354 1.053
C11 -2.364 1.057 0.510
C12 -2.614 1.293 -0.839
C13 -1.613 1.828 -1.639
C14 -0.365 2.121 -1.092
H15 1.194 -4.444 -1.173
H16 -0.026 -4.115 -2.522
H17 -0.663 -2.009 -1.439
H18 1.516 -2.824 0.600
H19 0.493 -0.228 -0.296
H20 2.348 -1.016 1.854
H21 2.539 1.256 2.403
H22 1.168 2.993 1.555
H23 1.916 2.531 0.049
H24 -0.921 1.137 2.094
H25 -3.132 0.627 1.138
H26 -3.580 1.056 -1.262
H27 -1.796 2.016 -2.688
H28 0.417 2.526 -1.721

Forces:
C1 -1113 462 -972
C2 1418 -1699 1145
C3 -2073 2328 -1370
Br4 -57 -208 -41
N5 376 841 140
C6 419 -6177 -346
C7 -2808 5431 -1775
C8 3219 -4745 -2970
C9 -43 1233 1674
C10 -2515 -2004 2424
C11 5534 3645 -5652
C12 -1370 -1622 2734
C13 1474 313 423
C14 -1577 -1461 1239
H15 -463 280 -91
H16 836 330 961
H17 -238 75 -85
H18 1495 -1351 545
H19 -286 -36 -314
H20 -244 813 -226
H21 1265 400 1584
H22 -683 2793 2546
H23 -646 -31 453
H24 135 758 -2396
H25 -3893 -2089 3283
H26 565 347 26
H27 -298 335 -1109
H28 1574 1040 -1830

Work:
C1 20
C2 64
C3 55
Br4 4
N5 7
C6 132
C7 262
C8 245
C9 54
C10 72
C11 267
C12 39
C13 20
C14 26
H15 13
H16 14
H17 -2
H18 26
H19 5
H20 10
H21 -1
H22 85
H23 5
H24 128
H25 171
H26 7
H27 17
H28 89

Sum of the work: 1835 meV. Energy above the relaxed shape: 1849 meV

C=C[C@H](CF)O/C=C/CN:

Positions:
C1 -0.841 2.447 -0.005
C2 -1.366 1.260 0.189
C3 -1.311 0.118 -0.732
C4 -2.728 0.007 -1.487
F5 -2.558 -0.878 -2.549
O6 -1.140 -1.146 -0.177
C7 0.120 -1.463 0.222
C8 1.238 -0.731 0.164
C9 2.524 -1.257 0.625
N10 3.123 -0.510 1.762
H11 -0.884 3.183 0.805
H12 -0.253 2.643 -0.827
H13 -1.939 1.005 1.117
H14 -0.511 0.277 -1.529
H15 -3.474 -0.348 -0.856
H16 -2.912 0.952 -1.903
H17 0.130 -2.432 0.634
H18 1.206 0.317 -0.258
H19 2.444 -2.264 0.935
H20 3.280 -1.228 -0.179
H21 2.404 -0.474 2.485
H22 3.336 0.451 1.498

Relaxed positions:
C1 -0.823 2.422 0.043
C2 -1.375 1.228 0.233
C3 -1.335 0.120 -0.779
C4 -2.660 0.026 -1.500
F5 -2.574 -0.886 -2.534
O6 -1.137 -1.142 -0.163
C7 0.126 -1.456 0.225
C8 1.235 -0.717 0.141
C9 2.554 -1.241 0.628
N10 3.125 -0.521 1.770
H11 -0.913 3.209 0.777
H12 -0.263 2.645 -0.857
H13 -1.925 1.009 1.142
H14 -0.548 0.299 -1.519
H15 -3.439 -0.309 -0.816
H16 -2.922 0.996 -1.921
H17 0.148 -2.456 0.638
H18 1.210 0.294 -0.243
H19 2.443 -2.288 0.909
H20 3.292 -1.209 -0.174
H21 2.430 -0.449 2.502
H22 3.349 0.429 1.502

Forces:
C1 -406 546 2201
C2 -1032 -1381 2017
C3 -1134 -8 -3192
C4 3934 -414 -593
F5 -279 47 306
O6 316 -141 734
C7 117 784 -135
C8 -1103 1554 -1067
C9 1647 1276 -37
N10 -407 -175 -8
H11 -157 -92 -591
H12 1096 534 -1718
H13 558 539 -717
H14 -1019 -88 714
H15 -1290 -595 1151
H16 -618 1285 -458
H17 33 -1050 370
H18 132 -1322 609
H19 -193 -1158 276
H20 -334 -62 191
H21 338 221 -89
H22 -202 -299 36

Work:
C1 42
C2 71
C3 89
C4 134
F5 4
O6 5
C7 3
C8 25
C9 35
N10 1
H11 9
H12 21
H13 -4
H14 21
H15 -11
H16 35
H17 14
H18 20
H19 10
H20 -2
H21 6
H22 2

Sum of the work: 531 meV. Energy above the relaxed shape: 540 meV

N[C@H](CCCO)OC(F)(F)F:

Positions:
N1 1.068 0.075 -1.075
C2 0.464 -0.473 0.130
C3 -0.228 0.610 0.960
C4 -1.630 1.060 0.443
C5 -1.602 1.851 -0.840
O6 -1.430 1.027 -2.014
O7 1.459 -1.076 0.999
C8 1.674 -2.375 0.840
F9 2.625 -2.824 1.632
F10 0.568 -3.118 1.113
F11 1.992 -2.702 -0.444
H12 1.569 -0.689 -1.591
H13 1.770 0.785 -0.782
H14 -0.271 -1.243 -0.190
H15 -0.312 0.188 1.971
H16 0.465 1.486 1.032
H17 -1.968 1.655 1.238
H18 -2.247 0.176 0.347
H19 -0.860 2.642 -0.825
H20 -2.563 2.290 -0.969
H21 -0.566 0.706 -1.966

Relaxed positions:
N1 1.079 0.065 -1.055
C2 0.468 -0.471 0.121
C3 -0.209 0.598 0.957
C4 -1.580 1.052 0.458
C5 -1.613 1.827 -0.852
O6 -1.432 1.020 -1.997
O7 1.460 -1.092 1.007
C8 1.656 -2.396 0.823
F9 2.636 -2.798 1.611
F10 0.569 -3.128 1.100
F11 1.992 -2.699 -0.446
H12 1.543 -0.654 -1.592
H13 1.761 0.772 -0.811
H14 -0.242 -1.243 -0.172
H15 -0.321 0.187 1.959
H16 0.468 1.453 1.039
H17 -2.007 1.693 1.233
H18 -2.244 0.190 0.363
H19 -0.871 2.635 -0.822
H20 -2.592 2.292 -0.961
H21 -0.520 0.701 -1.960

Forces:
N1 1168 -560 323
C2 -602 211 -910
C3 377 -9 -144
C4 2232 -999 -242
C5 -37 -990 -951
O6 -2326 1320 644
O7 419 -144 363
C8 -934 -1046 -575
F9 139 516 -101
F10 301 383 -78
F11 90 231 515
H12 -629 1154 694
H13 -639 -774 -459
H14 521 329 349
H15 -131 232 -267
H16 -514 -553 -44
H17 -968 949 944
H18 -337 -41 -96
H19 215 145 140
H20 -699 528 -145
H21 2352 -883 41

Work:
N1 12
C2 3
C3 4
C4 58
C5 18
O6 3
O7 3
C8 24
F9 9
F10 -1
F11 0
H12 28
H13 15
H14 11
H15 2
H16 8
H17 35
H18 -2
H19 -1
H20 10
H21 56

Sum of the work: 294 meV. Energy above the relaxed shape: 295 meV